## Bond dissociation enthalpy by substituent (computed, isolated molecules, 298.15 K, ±0.5 kcal/mol)

substituent,molecule,product,bond dissociation enthalpy (kcal/mol)
2-furyl,O=C(O)CC(O)C(=O)Cc1ccco1,O=C(O)C[C](O)C(=O)Cc1ccco1 + [H],80.9
carboxymethyl,O=C(O)CCC(=O)C(O)CC(=O)O,O=C(O)CCC(=O)[C](O)CC(=O)O + [H],81.2
isopropyl,CC(C)CC(=O)C(O)CC(=O)O,CC(C)CC(=O)[C](O)CC(=O)O + [H],80.4
carboxy,O=C(O)CC(=O)C(O)CC(=O)O,O=C(O)C[C](O)C(=O)CC(=O)O + [H],82.2
H,CC(=O)C(O)CC(=O)O,CC(=O)[C](O)CC(=O)O + [H],81.2
4-methylphenyl,Cc1ccc(CC(=O)C(O)CC(=O)O)cc1,Cc1ccc(CC(=O)[C](O)CC(=O)O)cc1 + [H],80.2

substituent,molecule,product,bond dissociation enthalpy (kcal/mol)
H,O=CC(=O)c1ccco1,[CH]=O + O=[C]c1ccco1,73.2
4-methylphenyl,Cc1ccc(C(=O)C(=O)c2ccco2)cc1,Cc1ccc([C]=O)cc1 + O=[C]c1ccco1,73.3
cyclopropyl,O=C(C(=O)C1CC1)c1ccco1,O=[C]c1ccco1 + O=[C]C1CC1,75.0
dihydroxyboryl,O=C(B(O)O)C(=O)c1ccco1,O=[C]B(O)O + O=[C]c1ccco1,70.5
cyano,N#CC(=O)C(=O)c1ccco1,N#C[C]=O + O=[C]c1ccco1,74.0
cyclobutyl,O=C(C(=O)C1CCC1)c1ccco1,O=[C]c1ccco1 + O=[C]C1CCC1,74.3

substituent,molecule,product,bond dissociation enthalpy (kcal/mol)
methyl,CCOC(=S)CC=O,CC[O] + O=CC[C]=S,95.6
methylsulfonyl,CS(=O)(=O)COC(=S)CC=O,CS(=O)(=O)C[O] + O=CC[C]=S,94.3
H,COC(=S)CC=O,C[O] + O=CC[C]=S,95.3
cyclopropyl,O=CCC(=S)OCC1CC1,O=CC[C]=S + [O]CC1CC1,95.0
acetamido,CC(=O)NCOC(=S)CC=O,CC(=O)NC[O] + O=CC[C]=S,95.6
methoxycarbonyl,COC(=O)COC(=S)CC=O,COC(=O)C[O] + O=CC[C]=S,96.6